**Vibrations (computed, gas phase, harmonic)**

**C#CCC(=C)/C=C\N(C)C, C9H13N**

Vibrational wavenumbers, cm⁻¹: 38, 62, 81, 154, 156, 194, 208, 258, 281, 307, 333, 382, 408, 448, 534, 562, 637, 651, 684, 734, 785, 826, 881, 921, 943, 955, 977, 989, 1070, 1080, 1127, 1178, 1211, 1244, 1265, 1280, 1360, 1372, 1417, 1448, 1456, 1477, 1484, 1498, 1506, 1510, 1525, 1656, 1702, 2175, 2970, 2980, 3038, 3082, 3089, 3090, 3131, 3139, 3149, 3153, 3181, 3244, 3464
Zero-point energy: 515 kJ/mol
Entropy at 298.15 K (vibrations below 60 cm^-1 counted as 60): 441.7 J/(mol K)
Rotational constants (GHz): 2.225, 0.781, 0.661

**O=C(Nc1cc[nH]n1)N[C@H]1C[C@H]2NCCC[C@@H]2CCN1, C13H22N6O**

Vibrational wavenumbers, cm⁻¹: 24, 34, 39, 69, 84, 99, 124, 155, 201, 208, 225, 235, 288, 322, 327, 340, 363, 373, 377, 409, 432, 448, 450, 484, 517, 530, 544, 597, 624, 651, 708, 744, 767, 778, 781, 786, 806, 829, 840, 873, 880, 896, 900, 918, 944, 973, 984, 996, 1016, 1038, 1055, 1061, 1081, 1096, 1105, 1109, 1124, 1135, 1151, 1169, 1173, 1174, 1195, 1209, 1235, 1240, 1246, 1266, 1286, 1302, 1317, 1325, 1334, 1344, 1361, 1371, 1373, 1383, 1389, 1390, 1394, 1395, 1407, 1412, 1473, 1479, 1483, 1487, 1495, 1500, 1502, 1503, 1506, 1518, 1533, 1535, 1627, 1760, 2969, 2985, 2998, 3005, 3016, 3018, 3024, 3037, 3041, 3054, 3062, 3072, 3087, 3088, 3113, 3270, 3316, 3493, 3524, 3597, 3636, 3705
Zero-point energy: 964 kJ/mol
Entropy at 298.15 K (vibrations below 60 cm^-1 counted as 60): 568.9 J/(mol K)
Rotational constants (GHz): 0.864, 0.129, 0.118

**COC(=O)[C@H]1C[C@H](O)Oc2nnsc21, C7H8N2O4S**

Vibrational wavenumbers, cm⁻¹: 33, 66, 104, 117, 152, 160, 176, 246, 283, 294, 354, 364, 392, 432, 486, 519, 550, 572, 607, 653, 703, 731, 757, 812, 849, 902, 940, 962, 1032, 1053, 1064, 1114, 1134, 1186, 1205, 1221, 1225, 1254, 1261, 1289, 1316, 1357, 1378, 1387, 1428, 1449, 1481, 1484, 1497, 1508, 1578, 1791, 3028, 3070, 3075, 3092, 3146, 3156, 3187, 3832
Zero-point energy: 422 kJ/mol
Entropy at 298.15 K (vibrations below 60 cm^-1 counted as 60): 464.5 J/(mol K)
Rotational constants (GHz): 0.901, 0.542, 0.363

**c1ccc(CCC[C@H]2CCN[C@H]3CCC[C@H]23)cc1, C17H25N**

Vibrational wavenumbers, cm⁻¹: 9, 26, 39, 70, 82, 91, 164, 172, 190, 206, 242, 280, 345, 353, 369, 394, 411, 425, 479, 500, 506, 564, 577, 616, 629, 653, 711, 742, 764, 768, 805, 824, 830, 858, 864, 883, 903, 918, 926, 945, 962, 982, 986, 994, 1003, 1010, 1019, 1021, 1047, 1052, 1073, 1086, 1100, 1113, 1136, 1145, 1159, 1166, 1173, 1178, 1198, 1201, 1213, 1230, 1233, 1239, 1266, 1277, 1281, 1297, 1316, 1318, 1327, 1329, 1337, 1345, 1347, 1355, 1360, 1376, 1382, 1392, 1412, 1419, 1429, 1476, 1484, 1486, 1488, 1493, 1495, 1500, 1504, 1508, 1522, 1533, 1632, 1653, 2886, 2934, 2977, 3008, 3009, 3029, 3032, 3033, 3036, 3048, 3055, 3066, 3075, 3079, 3083, 3085, 3087, 3095, 3115, 3165, 3169, 3184, 3194, 3206, 3517
Zero-point energy: 1025 kJ/mol
Entropy at 298.15 K (vibrations below 60 cm^-1 counted as 60): 538.8 J/(mol K)
Rotational constants (GHz): 0.754, 0.225, 0.190

**c1ccc(CCC[C@H]2CCN[C@H]3CCC[C@@H]23)cc1, C17H25N**

Vibrational wavenumbers, cm⁻¹: 18, 27, 38, 64, 86, 98, 162, 172, 196, 211, 231, 304, 337, 346, 363, 382, 411, 425, 478, 505, 547, 567, 588, 629, 641, 679, 711, 746, 763, 790, 796, 825, 846, 858, 873, 885, 902, 913, 922, 931, 961, 979, 986, 998, 1003, 1019, 1019, 1029, 1038, 1050, 1056, 1075, 1077, 1098, 1114, 1131, 1152, 1169, 1172, 1182, 1198, 1206, 1210, 1223, 1234, 1245, 1248, 1272, 1295, 1300, 1310, 1321, 1324, 1330, 1333, 1344, 1349, 1360, 1372, 1375, 1380, 1393, 1401, 1414, 1417, 1474, 1481, 1486, 1488, 1491, 1495, 1498, 1502, 1508, 1517, 1533, 1632, 1654, 2928, 2945, 2980, 3010, 3019, 3024, 3031, 3032, 3044, 3052, 3055, 3071, 3072, 3078, 3080, 3082, 3086, 3098, 3121, 3165, 3170, 3184, 3193, 3206, 3525
Zero-point energy: 1025 kJ/mol
Entropy at 298.15 K (vibrations below 60 cm^-1 counted as 60): 538.4 J/(mol K)
Rotational constants (GHz): 0.992, 0.175, 0.164

**O/N=C(/S)Cc1ccco1, C6H7NO2S**

Vibrational wavenumbers, cm⁻¹: 27, 41, 88, 224, 238, 265, 298, 332, 378, 382, 477, 532, 611, 645, 745, 753, 788, 830, 879, 888, 900, 921, 943, 979, 1030, 1097, 1126, 1179, 1224, 1246, 1293, 1346, 1384, 1428, 1470, 1545, 1641, 1670, 2705, 3073, 3139, 3261, 3273, 3294, 3844
Zero-point energy: 326 kJ/mol
Entropy at 298.15 K (vibrations below 60 cm^-1 counted as 60): 411.3 J/(mol K)
Rotational constants (GHz): 1.803, 0.829, 0.623